Conformers, calculated (gas phase, atoms numbered as in the SMILES, hydrogens last, machine-learned potential, ±0.4 kJ/mol)

**CS(=O)(=O)c1cc([C@@H](O)C(=O)Nc2nnsn2)ccn1**

conformer: shape, ΔE (kJ/mol)
- 1: C1-S2-C5-C6 139°; C6-C7-C8-O9 124°; C7-C8-O9-H26 110°; C7-C8-C10-O11 -108°; C8-C10-N12-C13 9°; hydrogen bond O9-H···O11 1.96 Å, 0.0
- 2: C1-S2-C5-C6 -167°; C6-C7-C8-O9 114°; C7-C8-O9-H26 112°; C7-C8-C10-O11 -111°; C8-C10-N12-C13 4°; hydrogen bond O9-H···O11 1.96 Å, 0.9
- 3: C1-S2-C5-C6 135°; C6-C7-C8-O9 147°; C7-C8-O9-H26 131°; C7-C8-C10-O11 -128°; C8-C10-N12-C13 179°; hydrogen bond O9-H···O11 1.96 Å, 6.2
- 4: C1-S2-C5-C6 -136°; C6-C7-C8-O9 145°; C7-C8-O9-H26 132°; C7-C8-C10-O11 -129°; C8-C10-N12-C13 178°; hydrogen bond O9-H···O11 1.95 Å, 6.3
- 5: C1-S2-C5-C6 -138°; C6-C7-C8-O9 -1°; C7-C8-O9-H26 -150°; C7-C8-C10-O11 76°; C8-C10-N12-C13 179°, 9.2

**CNc1cc(CCC[C@@H]2CN[C@@H]3C[C@H]3N[C@@H]2NC)ccn1**

- 1: C1-N2-C3-C4 16°; C4-C5-C6-C7 -108°; C5-C6-C7-C8 60°; C6-C7-C8-C9 176°; C7-C8-C9-C10 -81°, 0.0
- 2: C1-N2-C3-C4 -166°; C4-C5-C6-C7 112°; C5-C6-C7-C8 -71°; C6-C7-C8-C9 67°; C7-C8-C9-C10 -175°, 4.4

**CNc1cc(CCC[C@@H]2CN[C@H]3C[C@@H]3N[C@@H]2NC)ccn1**

- 1: C1-N2-C3-C4 168°; C4-C5-C6-C7 114°; C5-C6-C7-C8 -62°; C6-C7-C8-C9 175°; C7-C8-C9-C10 -81°, 0.0
- 2: C1-N2-C3-C4 168°; C4-C5-C6-C7 90°; C5-C6-C7-C8 175°; C6-C7-C8-C9 54°; C7-C8-C9-C10 179°, 0.8
- 3: C1-N2-C3-C4 -168°; C4-C5-C6-C7 -109°; C5-C6-C7-C8 66°; C6-C7-C8-C9 178°; C7-C8-C9-C10 -178°, 1.3
- 4: C1-N2-C3-C4 167°; C4-C5-C6-C7 98°; C5-C6-C7-C8 177°; C6-C7-C8-C9 62°; C7-C8-C9-C10 -100°, 6.9

**C/N=C(\C=O)Cc1ccc(C)cc1**

- 1: N2-C3-C4-O5 167°; N2-C3-C6-C7 102°; C3-C6-C7-C8 102°, 0.0
- 2: N2-C3-C4-O5 -165°; N2-C3-C6-C7 -105°; C3-C6-C7-C8 74°, 0.1
- 3: N2-C3-C4-O5 -171°; N2-C3-C6-C7 -101°; C3-C6-C7-C8 77°, 0.2
- 4: N2-C3-C4-O5 -171°; N2-C3-C6-C7 -101°; C3-C6-C7-C8 78°, 0.5
- 5: N2-C3-C4-O5 -19°; N2-C3-C6-C7 121°; C3-C6-C7-C8 -58°, 3.1

**CP(C)C1=C[C@@H]1C=O**

- 1: C1-P2-C4-C5 37°; C5-C6-C7-O8 154°, 0.0
- 2: C1-P2-C4-C5 -37°; C5-C6-C7-O8 154°, 1.6

**CN[C@H]1CC[C@@H](NCO/N=C/[C@@H]2CN2)CC1**

- 1: C1-N2-C3-C4 70°; C5-C6-N7-C8 -78°; C6-N7-C8-O9 62°; N7-C8-O9-N10 66°; C8-O9-N10-C11 -175°; N2 on C3 axial; N7 on C6 equatorial, 0.0
- 2: C1-N2-C3-C4 175°; C5-C6-N7-C8 -74°; C6-N7-C8-O9 -87°; N7-C8-O9-N10 -74°; C8-O9-N10-C11 170°; N2 on C3 axial; N7 on C6 equatorial, 15.4
- 3: C1-N2-C3-C4 158°; C5-C6-N7-C8 -72°; C6-N7-C8-O9 66°; N7-C8-O9-N10 65°; C8-O9-N10-C11 -172°, 15.6